Calculated positions (bohr) and forces (hartree/bohr, ±0.00018), one bond to hydrogen stretched or pressed. Atoms in the order of the SMILES, hydrogens last

molecule	bond	relaxed length (bohr)	length (bohr)	force on H, away from its neighbour (hartree/bohr)	energy above the relaxed shape (hartree)
C=CC[C@@H](CC=O)B(O)O	C3–H14	2.068	2.482	-0.0728	0.0186
O=CCO/C=C/C1CC1	C6–H14	2.045	2.250	-0.0537	0.0061
FN1C=CCC1	C3–H7	2.035	1.792	0.1324	0.0142

**C=CC[C@@H](CC=O)B(O)O**

C1: at (-2.932, 2.071, 4.760); force (0.0003, -0.0014, 0.0005)
C2: at (-1.238, 2.631, 2.979); force (0.0047, 0.0020, -0.0009)
C3: at (0.842, 0.918, 2.110); force (0.0518, 0.0296, 0.0074)
C4: at (0.628, 0.225, -0.713); force (0.0047, 0.0032, 0.0023)
C5: at (3.112, -0.820, -1.728); force (-0.0001, -0.0002, -0.0011)
C6: at (3.269, -0.820, -4.567); force (-0.0004, 0.0002, -0.0004)
O7: at (1.868, 0.353, -5.933); force (0.0004, -0.0004, 0.0005)
B8: at (-1.644, -1.656, -1.256); force (-0.0012, -0.0008, 0.0007)
O9: at (-4.035, -1.320, -0.358); force (0.0004, 0.0006, 0.0002)
O10: at (-1.175, -3.770, -2.651); force (0.0003, 0.0004, 0.0002)
H11: at (-4.383, 3.398, 5.305); force (-0.0003, 0.0002, -0.0003)
H12: at (-2.891, 0.268, 5.728); force (0.0001, 0.0002, 0.0002)
H13: at (-1.342, 4.456, 2.047); force (-0.0001, -0.0004, -0.0001)
H14: at (3.003, 2.084, 2.471); force (-0.0635, -0.0343, -0.0096)
H15: at (0.880, -0.780, 3.286); force (0.0036, 0.0019, 0.0004)
H16: at (0.229, 1.971, -1.754); force (-0.0001, -0.0003, 0.0001)
H17: at (3.469, -2.743, -1.071); force (0.0001, -0.0002, 0.0001)
H18: at (4.722, 0.314, -1.074); force (-0.0006, 0.0000, 0.0002)
H19: at (4.833, -1.940, -5.377); force (-0.0001, 0.0002, 0.0000)
H20: at (-4.181, 0.120, 0.742); force (0.0000, -0.0005, -0.0005)
H21: at (-2.675, -4.763, -2.879); force (-0.0001, 0.0000, -0.0001)

**O=CCO/C=C/C1CC1**

O1: at (5.442, 4.693, 0.790); force (-0.0005, 0.0001, -0.0002)
C2: at (3.521, 4.492, -0.416); force (0.0006, -0.0001, 0.0001)
C3: at (3.260, 2.693, -2.626); force (0.0008, -0.0002, -0.0001)
O4: at (0.715, 2.359, -3.330); force (-0.0003, 0.0002, -0.0006)
C5: at (-0.721, 1.002, -1.682); force (0.0031, 0.0001, 0.0014)
C6: at (0.012, -0.077, 0.481); force (0.0453, 0.0033, 0.0161)
C7: at (-1.749, -1.544, 2.093); force (0.0022, 0.0007, 0.0014)
C8: at (-1.712, -4.389, 2.001); force (-0.0004, 0.0000, 0.0002)
C9: at (-3.947, -2.955, 0.987); force (-0.0003, -0.0002, -0.0005)
H10: at (1.838, 5.662, -0.027); force (0.0000, 0.0000, 0.0000)
H11: at (4.200, 3.537, -4.250); force (-0.0002, 0.0003, -0.0002)
H12: at (4.186, 0.901, -2.186); force (-0.0001, 0.0004, -0.0002)
H13: at (-2.646, 0.879, -2.350); force (-0.0002, -0.0002, 0.0003)
H14: at (2.132, 0.099, 1.214); force (-0.0507, -0.0043, -0.0172)
H15: at (-2.063, -0.754, 3.955); force (0.0001, -0.0001, -0.0004)
H16: at (-1.933, -5.412, 3.750); force (0.0000, 0.0000, 0.0001)
H17: at (-0.465, -5.248, 0.636); force (0.0003, -0.0001, -0.0003)
H18: at (-5.680, -3.000, 2.061); force (0.0001, 0.0001, -0.0001)
H19: at (-4.194, -2.924, -1.037); force (0.0001, 0.0000, 0.0000)

**FN1C=CCC1**

F1: at (1.641, -3.171, 2.883); force (0.0002, -0.0001, -0.0001)
N2: at (-0.325, -1.878, 1.521); force (-0.0003, 0.0025, 0.0003)
C3: at (0.111, -2.287, -1.090); force (-0.0167, 0.1210, 0.0403)
C4: at (-0.114, -0.157, -2.414); force (-0.0001, 0.0013, 0.0015)
C5: at (-0.629, 2.012, -0.646); force (0.0003, 0.0003, -0.0002)
C6: at (0.113, 0.848, 1.905); force (-0.0004, -0.0005, -0.0003)
H7: at (0.339, -3.974, -1.650); force (0.0171, -0.1245, -0.0417)
H8: at (-0.123, -0.031, -4.446); force (0.0000, 0.0000, -0.0002)
H9: at (0.443, 3.713, -1.082); force (-0.0001, -0.0002, 0.0000)
H10: at (-2.631, 2.508, -0.666); force (0.0000, 0.0000, 0.0000)
H11: at (-0.980, 1.526, 3.501); force (-0.0001, 0.0002, 0.0003)
H12: at (2.124, 1.123, 2.260); force (0.0001, 0.0000, 0.0000)